Bond dissociation enthalpies (calculated, isolated molecules, 298.15 K, ±0.02 eV)

FCC1CC=CCC1:

bond: radicals formed | bond dissociation enthalpy (eV)
- C-F: [F] + [CH2]C1CC=CCC1 | 4.906
- C-C: [CH2]F + [CH]1CC=CCC1 | 3.957
- C-H: F[CH]C1CC=CCC1 + [H] | 4.327
- C-H: FC[C]1CC=CCC1 + [H] | 4.227
- C-H: FCC1[CH]C=CCC1 + [H] | 3.656
- C-H: FCC1C[C]=CCC1 + [H] | 4.752
- C-H: FCC1CC=[C]CC1 + [H] | 4.759
- C-H: FCC1C[CH]C=CC1 + [H] | 3.645
- C-H: FCC1[CH]CC=CC1 + [H] | 4.299

Fc1ccc(C2C=CCCC2)cc1:

- C-F: [F] + [c]1ccc(C2C=CCCC2)cc1 | 5.491
- C-C: Fc1cc[c]cc1 + [CH]1C=CCCC1 | 3.804
- C-H: Fc1[c]cc(C2C=CCCC2)cc1 + [H] | 4.980
- C-H: Fc1c[c]c(C2C=CCCC2)cc1 + [H] | 4.892
- C-H: Fc1ccc([C]2C=CCCC2)cc1 + [H] | 3.359
- C-H: Fc1ccc(C2[C]=CCCC2)cc1 + [H] | 4.761
- C-H: Fc1ccc(C2C=[C]CCC2)cc1 + [H] | 4.734
- C-H: Fc1ccc(C2C=C[CH]CC2)cc1 + [H] | 3.647
- C-H: Fc1ccc(C2C=CC[CH]C2)cc1 + [H] | 4.284
- C-H: Fc1ccc(C2[CH]CCC=C2)cc1 + [H] | 4.311